# Bond strengths of PCc1cccs1, computed (gas phase, 298.15 K, ±1.8 kJ/mol)

bond: radicals formed | bond dissociation enthalpy (kJ/mol)
C-H: PCc1cc[c]s1 + hydrogen atom, [H] | 492
C-H: PCc1[c]ccs1 + hydrogen atom, [H] | 483
C-H: PCc1c[c]cs1 + hydrogen atom, [H] | 482
C-C: [CH2]P + [c]1cccs1 | 434
C-H: P[CH]c1cccs1 + hydrogen atom, [H] | 350
P-H: [PH]Cc1cccs1 + hydrogen atom, [H] | 341
C-P: [PH2] + [CH2]c1cccs1 | 235